Calculated positions (Å), a relaxed molecule. Atoms in no particular order

atom  x (Å)   y (Å)   z (Å)
C1    1.809   0.790   0.583
H2    2.438   2.925   1.005
H3    1.388   0.727   1.583
C4    -1.572  0.433   -1.291
H5    1.047   0.524   -1.443
H6    -1.538  1.440   1.087
N7    -1.181  0.495   1.113
C8    -1.426  -3.442  0.148
H9    0.376   -1.588  0.606
O10   -1.582  -2.039  0.141
C11   0.729   2.386   -0.380
C12   -0.635  0.117   -0.183
H13   2.580   0.032   0.458
H14   0.042   2.765   0.376
H15   0.008   -1.706  -1.136
C16   -0.377  -1.383  -0.162
C17   2.153   2.247   0.204
H18   -0.663  -3.747  0.870
H19   0.594   2.947   -1.300
H20   -1.960  -0.117  1.327
N21   -2.289  0.739   -2.147
H22   -1.144  -3.806  -0.843
H23   -2.382  -3.871  0.431
C24   0.677   0.846   -0.467
H25   2.906   2.285   -0.582

Bonds of each atom but hydrogen, with their lengths:
C1: H3 1.087, H13 1.088, C17 1.544, C24 1.545
C4: C12 1.485, N21 1.158
N7: H6 1.011, C12 1.456, H20 1.013
C8: O10 1.412, H18 1.094, H22 1.093, H23 1.085
O10: C8 1.412, C16 1.405
C11: H14 1.090, C17 1.545, H19 1.086, C24 1.543
C12: C4 1.485, N7 1.456, C16 1.522, C24 1.528
C16: H9 1.095, O10 1.405, C12 1.522, H15 1.096
C17: C1 1.544, H2 1.087, C11 1.545, H25 1.089
N21: C4 1.158
C24: C1 1.545, H5 1.092, C11 1.543, C12 1.528

Triple bond: C4#N21

SMILES: COC[C@](N)(C#N)C1CCC1

Atoms in the order of the SMILES: C8, O10, C16, C12, N7, C4, N21, C24, C11, C17, C1